Effects of one substituent (computed, isolated molecules, 298.15 K, ±2 kJ/mol)

Bond dissociation enthalpy

substituent	molecule	product	bond dissociation enthalpy (kJ/mol)
phenyl	CC(O)Cc1ccccc1	CC(O)[CH]c1ccccc1 + [H]	379
dimethylamino	CC(O)CN(C)C	CC(O)[CH]N(C)C + [H]	394
methoxycarbonyl	COC(=O)CC(C)O	COC(=O)[CH]C(C)O + [H]	404
carbamoyl	CC(O)CC(N)=O	CC(O)[CH]C(N)=O + [H]	404
tert-butyl	CC(O)CC(C)(C)C	CC(O)[CH]C(C)(C)C + [H]	413
2-oxopropyl	CC(=O)CCC(C)O	CC(=O)C[CH]C(C)O + [H]	413
chloro	CC(O)CCl	CC(O)[CH]Cl + [H]	416
carboxymethyl	CC(O)CCC(=O)O	CC(O)[CH]CC(=O)O + [H]	416
2-hydroxyethyl	CC(O)CCCO	CC(O)[CH]CCO + [H]	417
benzyl	CC(O)CCc1ccccc1	CC(O)[CH]Cc1ccccc1 + [H]	419
fluoro	CC(O)CF	CC(O)[CH]F + [H]	425
difluoromethyl	CC(O)CC(F)F	CC(O)[CH]C(F)F + [H]	430

Oxime formation with NO

substituent	molecule	product	reaction enthalpy (kJ/mol)
4-fluorophenyl	O=CC(CCO)Cc1ccc(F)cc1	OCCC(C=NO)Cc1ccc(F)cc1 + O	-57
H	CC(C=O)CCO	CC(C=NO)CCO + O	-56
trifluoromethoxy	O=CC(CCO)COC(F)(F)F	OCCC(C=NO)COC(F)(F)F + O	-54
cyclobutyl	O=CC(CCO)CC1CCC1	OCCC(C=NO)CC1CCC1 + O	-54
cyclopropyl	O=CC(CCO)CC1CC1	OCCC(C=NO)CC1CC1 + O	-53
tert-butyl	CC(C)(C)CC(C=O)CCO	CC(C)(C)CC(C=NO)CCO + O	-49
hydroxy	O=CC(CO)CCO	OCCC(C=NO)CO + O	-46